# Tautomeric equilibria, calculated (isolated molecules, 298.15 K, from a machine-learned potential, ±2 kJ/mol)

| tautomer A | tautomer B | ΔH (A to B) (kJ/mol) | ΔG (A to B) (kJ/mol) | B at equilibrium (%) |
| --- | --- | --- | --- | --- |
| C=C(O)Nc1cncc(CN)c1 | CC(=O)Nc1cncc(CN)c1 | -101 | -103 | >99 |
| CC(O)=Nc1cncc(CN)c1 | CC(=O)Nc1cncc(CN)c1 | -42 | -44 | >99 |
| O=C1C=Cc2nc(C(F)(F)F)[nH]c2C1 | Oc1ccc2nc(C(F)(F)F)[nH]c2c1 | -51 | -49 | >99 |
| OC1=CC2=NC(C(F)(F)F)=NC2=CC1 | Oc1ccc2nc(C(F)(F)F)[nH]c2c1 | -111 | -110 | >99 |
| O=C1C=c2[nH]c(C(F)(F)F)nc2=CC1 | Oc1ccc2nc(C(F)(F)F)[nH]c2c1 | -93 | -90 | >99 |
| OC1=CC=C2N=C(C(F)(F)F)N=C2C1 | Oc1ccc2nc(C(F)(F)F)[nH]c2c1 | -119 | -117 | >99 |
| NCCC=CC=C(N)O | NCCC=CCC(N)=O | -84 | -87 | >99 |
| N=C(O)CC=CCCN | NCCC=CCC(N)=O | -56 | -54 | >99 |